Reaction enthalpies from bond strengths (computed, isolated molecules, 298.15 K, bond dissociation enthalpies in kJ/mol, ±2 kJ/mol)

Cc1ccc(-c2cc[nH]n2)cc1 + chloromethane, CCl → Cc1ccc(-c2cc(C)[nH]n2)cc1 + hydrogen chloride, Cl
Broken: C-H in Cc1ccc(-c2cc[nH]n2)cc1 499.8, C-Cl in chloromethane, CCl 349.7
Formed: C-C in Cc1ccc(-c2cc(C)[nH]n2)cc1 465.4, H-Cl in hydrogen chloride, Cl 431.1
ΔH = 849.5 - 896.5 = -47.0 kJ/mol

CC(O)=CCC(=O)O + bromine, BrBr → CC(O)=CCBr + O=C(O)Br
Broken: C-C in CC(O)=CCC(=O)O 330.3, Br-Br in bromine, BrBr 192.5
Formed: C-Br in CC(O)=CCBr 235.0, C-Br in O=C(O)Br 287.7
ΔH = 522.8 - 522.7 = 0.1 kJ/mol

COc1cccc(NCC(C)=O)c1 + methane, C → ethane, CC + COc1cccc(NCC=O)c1
Broken: C-C in COc1cccc(NCC(C)=O)c1 364.5, C-H in methane, C 438.0
Formed: C-C in ethane, CC 376.5, C-H in COc1cccc(NCC=O)c1 382.0
ΔH = 802.5 - 758.5 = 44.0 kJ/mol